Heats of reaction (computed, gas phase, 298.15 K, ±0.03 eV)

| reaction | type | heat of reaction (eV) |
| --- | --- | --- |
| O=C1C=C(C(=O)O)C(=O)O1 + CO -> COC(=O)C1=CC(=O)OC1=O + O | esterification with methanol | -0.205 |
| O=C1C=C(C(=O)O)C(=O)O1 + O -> O=C1OC(=O)C(C(=O)O)C1O | addition of water to the C=C bond | -0.321 |
| O=C1C=C(C2CC2)C(=O)O1 + Br -> O=C1CC(Br)(C2CC2)C(=O)O1 | addition of hydrogen bromide to the C=C bond | -0.381 |
| O=C1C=C(C2CC2)C(=O)O1 + Cl -> O=C1CC(Cl)(C2CC2)C(=O)O1 | addition of hydrogen chloride to the C=C bond | -0.273 |